## Calculated bonds broken and formed (gas phase, 298.15 K, bond dissociation enthalpies in kJ/mol, machine-learned potential, ±3 kJ/mol)

CS(=O)(=O)C(=O)CCC(=O)C(=O)O + N -> NC(=O)C(=O)O + CCC(=O)S(C)(=O)=O
Broken: C-C in CS(=O)(=O)C(=O)CCC(=O)C(=O)O 368.8, N-H in N 448.6
Formed: C-N in NC(=O)C(=O)O 443.8, C-H in CCC(=O)S(C)(=O)=O 427.4
ΔH = 817.4 - 871.2 = -53.8 kJ/mol

COc1cccc(S(=O)(=O)NCS(C)(=O)=O)c1 + F -> CS(=O)(=O)CNS(=O)(=O)c1cccc(F)c1 + CO
Broken: C-O in COc1cccc(S(=O)(=O)NCS(C)(=O)=O)c1 431.9, F-H in F 570.3
Formed: C-F in CS(=O)(=O)CNS(=O)(=O)c1cccc(F)c1 527.1, O-H in CO 438.1
ΔH = 1002.2 - 965.2 = 37.0 kJ/mol